Conformers of CC(=O)NCC(=O)Nc1cccc(S(C)(=O)=O)c1, calculated (isolated molecules, atoms numbered as in the SMILES, hydrogens last, machine-learned potential, ±0.1 kcal/mol)

conformer	shape	relative energy (kcal/mol)
1	C1-C2-N4-C5 -176°; C2-N4-C5-C6 -83°; N4-C5-C6-O7 -116°; C5-C6-N8-C9 -175°; C6-N8-C9-C10 -7°; hydrogen bond N8-H···O3 1.91 Å	0.00
2	C1-C2-N4-C5 -176°; C2-N4-C5-C6 -83°; N4-C5-C6-O7 -117°; C5-C6-N8-C9 -176°; C6-N8-C9-C10 -9°; hydrogen bond N8-H···O3 1.90 Å	0.01
3	C1-C2-N4-C5 179°; C2-N4-C5-C6 83°; N4-C5-C6-O7 116°; C5-C6-N8-C9 176°; C6-N8-C9-C10 174°; hydrogen bond N8-H···O3 1.92 Å	0.27
4	C1-C2-N4-C5 175°; C2-N4-C5-C6 83°; N4-C5-C6-O7 112°; C5-C6-N8-C9 178°; C6-N8-C9-C10 2°; hydrogen bond N8-H···O3 1.93 Å	0.35
5	C1-C2-N4-C5 -178°; C2-N4-C5-C6 -82°; N4-C5-C6-O7 -110°; C5-C6-N8-C9 -174°; C6-N8-C9-C10 166°; hydrogen bond N8-H···O3 1.93 Å	0.41